# Tautomers (computed, isolated molecules, 298.15 K, machine-learned potential, ±0.02 eV)

| tautomer A | tautomer B | ΔH (A to B) (eV) | ΔG (A to B) (eV) |
| --- | --- | --- | --- |
| C=CCC(=NO)c1ccc(C#N)cc1 | C=CCC(N=O)c1ccc(C#N)cc1 | 0.815 | 0.786 |
| CN(C)N1CCCCC1=O | CN(C)N1CCCC=C1O | 0.850 | 0.882 |
| CC(C)C(C)(C)CC=O | CC(C)C(C)(C)C=CO | 0.341 | 0.351 |